**Electron affinities of radicals, computed (gas phase, 298.15 K, ±0.5 kcal/mol)**

radical,anion,electron affinity (kcal/mol)
[S]C1CCCC1,[S-]C1CCCC1,48.1
[SiH3]C1C=C[N]C=C1,[SiH3]C1C=C[N-]C=C1,30.7
C=C([O])C=COC(C)=O,C=C([O-])C=COC(C)=O,48.8
[CH2]C(=O)OC=CC(=C)O,C=C(O)C=COC([CH2-])=O,60.4
[CH2]C(=O)OCCCC,[CH2-]C(=O)OCCCC,40.6
[O]c1ccns1,[O-]c1ccns1,63.6
[O]C(=O)N(F)Br,O=C([O-])N(F)Br,104.6
COC1CCOC[N]1,COC1CCOC[N-]1,35.4
CSC[N]C(=O)OCO,CSC[N-]C(=O)OCO,75.0